# Computed vibrations (gas phase, harmonic)

## CC(=O)[C@H](NO)S(=O)(=O)c1cccn1C#N, C8H9N3O4S

Frequencies (harmonic, cm-1): 35, 51, 64, 99, 121, 132, 140, 146, 168, 195, 221, 251, 278, 312, 338, 362, 391, 460, 462, 473, 487, 552, 574, 598, 610, 616, 639, 647, 748, 783, 851, 858, 890, 912, 917, 978, 1022, 1047, 1070, 1088, 1135, 1155, 1178, 1202, 1237, 1244, 1314, 1316, 1352, 1392, 1404, 1424, 1441, 1474, 1486, 1488, 1495, 1584, 1769, 2313, 3047, 3052, 3129, 3173, 3262, 3272, 3285, 3512, 3730
Zero-point energy: 4.863 eV
Entropy at 298.15 K (vibrations below 60 cm^-1 counted as 60): 525.0 J/(mol K)
Rotational constants (GHz): 0.661, 0.488, 0.406

## CC(=O)[C@H](Nc1cncc2c1CCC2)C1C[C@H]2NCCCN[C@@H]2C1, C19H28N4O

Frequencies (harmonic, cm-1): 10, 33, 37, 44, 74, 84, 99, 112, 131, 134, 146, 151, 184, 200, 213, 240, 251, 261, 293, 327, 335, 362, 380, 404, 444, 461, 474, 504, 517, 532, 545, 565, 576, 590, 602, 614, 635, 659, 698, 737, 741, 757, 771, 796, 828, 833, 848, 866, 877, 895, 898, 905, 927, 933, 950, 967, 972, 974, 993, 1016, 1022, 1032, 1052, 1060, 1062, 1089, 1102, 1112, 1127, 1154, 1159, 1162, 1173, 1177, 1194, 1198, 1205, 1212, 1214, 1233, 1245, 1258, 1268, 1274, 1282, 1290, 1292, 1300, 1314, 1331, 1333, 1333, 1337, 1340, 1347, 1357, 1362, 1380, 1381, 1389, 1394, 1395, 1398, 1424, 1465, 1474, 1484, 1485, 1485, 1486, 1487, 1489, 1493, 1498, 1501, 1510, 1513, 1523, 1547, 1627, 1641, 1767, 2946, 2966, 3008, 3022, 3025, 3027, 3035, 3036, 3041, 3041, 3048, 3051, 3056, 3058, 3076, 3079, 3090, 3097, 3099, 3117, 3118, 3121, 3163, 3170, 3174, 3492, 3525, 3531
Zero-point energy: 12.451 eV
Entropy at 298.15 K (vibrations below 60 cm^-1 counted as 60): 644.9 J/(mol K)
Rotational constants (GHz): 0.305, 0.156, 0.129

## CC(=O)[C@](O)(CCO)CC[Si@@](C)(CN)c1nnn[nH]1, C10H21N5O3Si

Frequencies (harmonic, cm-1): 25, 31, 55, 63, 68, 83, 93, 107, 116, 126, 134, 152, 157, 172, 181, 196, 202, 226, 254, 269, 292, 298, 325, 342, 346, 372, 403, 412, 455, 496, 513, 562, 612, 632, 679, 683, 686, 695, 717, 739, 744, 786, 812, 830, 835, 856, 893, 922, 945, 970, 992, 1010, 1029, 1039, 1044, 1053, 1068, 1079, 1093, 1097, 1102, 1116, 1166, 1180, 1204, 1219, 1247, 1250, 1272, 1295, 1296, 1307, 1313, 1358, 1366, 1378, 1382, 1392, 1393, 1430, 1450, 1457, 1463, 1468, 1471, 1473, 1476, 1481, 1486, 1510, 1517, 1662, 1762, 3002, 3017, 3029, 3030, 3030, 3044, 3055, 3068, 3069, 3082, 3112, 3115, 3119, 3127, 3132, 3166, 3492, 3532, 3571, 3573, 3841
Zero-point energy: 8.965 eV
Entropy at 298.15 K (vibrations below 60 cm^-1 counted as 60): 653.3 J/(mol K)
Rotational constants (GHz): 0.476, 0.218, 0.205

## CC(=O)[C@](O)(CN)Sc1nnon1, C5H8N4O3S

Frequencies (harmonic, cm-1): 36, 48, 72, 84, 134, 137, 166, 189, 258, 294, 308, 311, 320, 367, 390, 496, 519, 562, 600, 622, 631, 662, 713, 739, 829, 893, 938, 948, 985, 1030, 1035, 1057, 1068, 1096, 1192, 1209, 1227, 1253, 1330, 1395, 1407, 1438, 1456, 1471, 1476, 1501, 1507, 1654, 1766, 3057, 3063, 3121, 3130, 3174, 3519, 3582, 3612
Zero-point energy: 4.096 eV
Entropy at 298.15 K (vibrations below 60 cm^-1 counted as 60): 481.0 J/(mol K)
Rotational constants (GHz): 1.098, 0.592, 0.492